Enthalpies of homolysis (calculated, gas phase, 298.15 K, ±0.5 kcal/mol)

OCc1ccncc1CO:

bond	radicals formed	enthalpy of homolysis (kcal/mol)
C-O	[OH] + [CH2]c1ccncc1CO	83.8
C-C	[CH2]O + OCc1[c]ccnc1	101.4
C-C	OCc1[c]cncc1 + [CH2]O	101.6
C-O	[CH2]c1cnccc1CO + [OH]	83.7
O-H	[O]Cc1ccncc1CO + [H]	107.0
C-H	O[CH]c1ccncc1CO + [H]	80.2
C-H	OCc1[c]cncc1CO + [H]	113.3
C-H	OCc1c[c]ncc1CO + [H]	107.5
C-H	OCc1[c]nccc1CO + [H]	107.0
C-H	O[CH]c1cnccc1CO + [H]	81.4
O-H	[O]Cc1cnccc1CO + [H]	106.7

OCc1ccncc1F:

bond	radicals formed	enthalpy of homolysis (kcal/mol)
C-O	[OH] + [CH2]c1ccncc1F	81.8
C-C	[CH2]O + Fc1[c]ccnc1	101.4
C-F	OCc1[c]cncc1 + [F]	125.5
O-H	[O]Cc1ccncc1F + [H]	105.2
C-H	O[CH]c1ccncc1F + [H]	82.7
C-H	OCc1[c]cncc1F + [H]	114.0
C-H	OCc1c[c]ncc1F + [H]	108.4
C-H	OCc1ccn[c]c1F + [H]	108.2

OCc1cnccc1-c1ccccc1:

bond	radicals formed	enthalpy of homolysis (kcal/mol)
C-O	[OH] + [CH2]c1cnccc1-c1ccccc1	80.9
C-C	[CH2]O + [c]1cnccc1-c1ccccc1	98.1
C-C	OCc1[c]ccnc1 + [c]1ccccc1	116.8
O-H	[O]Cc1cnccc1-c1ccccc1 + [H]	105.8
C-H	O[CH]c1cnccc1-c1ccccc1 + [H]	82.4
C-H	OCc1[c]nccc1-c1ccccc1 + [H]	107.2
C-H	OCc1cn[c]cc1-c1ccccc1 + [H]	107.4
C-H	OCc1cnc[c]c1-c1ccccc1 + [H]	113.3
C-H	OCc1cnccc1-c1[c]cccc1 + [H]	112.3
C-H	OCc1cnccc1-c1c[c]ccc1 + [H]	112.6
C-H	OCc1cnccc1-c1cc[c]cc1 + [H]	112.9

OCc1cnccc1Br:

bond	radicals formed	enthalpy of homolysis (kcal/mol)
C-O	[OH] + [CH2]c1cnccc1Br	81.5
C-C	[CH2]O + Brc1[c]cncc1	101.4
C-Br	OCc1[c]ccnc1 + [Br]	82.1
O-H	[O]Cc1cnccc1Br + [H]	105.6
C-H	O[CH]c1cnccc1Br + [H]	83.4
C-H	OCc1[c]nccc1Br + [H]	107.5
C-H	OCc1cn[c]cc1Br + [H]	107.7
C-H	OCc1cnc[c]c1Br + [H]	114.4